# Calculated electron affinities of radicals (gas phase, 298.15 K, ±0.02 eV)

| radical | anion | electron affinity (eV) |
| --- | --- | --- |
| C[Si](C)(C)C(Br)C[CH]C(N)=O | C[Si](C)(C)C(Br)C[CH-]C(N)=O | 1.748 |
| N#C[CH]C(O)CCF | N#C[CH-]C(O)CCF | 2.070 |
| [CH2]C(=O)c1cccc(Cl)n1 | [CH2-]C(=O)c1cccc(Cl)n1 | 2.250 |
| COC(=O)C1=Cc2cccc(OC)c2[N]1 | COC(=O)c1cc2cccc(OC)c2[n-]1 | 2.746 |
| N#CCC([O])CCF | N#CCC([O-])CCF | 2.909 |
| C[Si](C)(C)C(Br)CCC([NH])=O | C[Si](C)(C)C(Br)CCC([NH-])=O | 3.116 |